# Isomers, calculated (gas phase, 298.15 K)

## C7H14F2O2Si (±0.5 kcal/mol)

isomer: enthalpy above the lowest of these (kcal/mol)
- C[Si](C)(C)C[C@H](C(=O)O)C(F)F: 0.0
- C[Si](C)(C)[C@H](O)C(=O)CC(F)F: 17.8

## C8H6F3NS (±0.6 kcal/mol)

- FC(F)(F)c1cncc2c1CCS2: 0.0
- N#C[C@H](CC(F)(F)F)c1cccs1: 10.4
- N#C[C@H](Cc1cccs1)C(F)(F)F: 11.0
- FC(F)(F)/C=C/C=N/c1cccs1: 27.3

## C22H26S (±0.3 kcal/mol)

- c1ccc2cc(S[C@H]3[C@H]4CCCC[C@@H]4[C@H]4CCC[C@H]43)ccc2c1: 0.0
- c1ccc2cc(S[C@H]3[C@@H]4CCCC[C@@H]4[C@H]4CCC[C@H]43)ccc2c1: 0.4
- c1ccc2cc(S[C@H]3[C@@H]4CCCC[C@H]4[C@@H]4CCC[C@H]43)ccc2c1: 7.1
- c1ccc2cc(S[C@H]3[C@H]4CCCC[C@H]4[C@@H]4CCC[C@H]43)ccc2c1: 10.6

## C18H28ClN3OS (±0.3 kcal/mol)

- O=C([C@H]1CCS[C@H]1Cl)N(/C=C\C1CCCC1)[C@]12CNC[C@H]1CCN2: 0.0
- O=C([C@H]1CCS[C@H]1Cl)N(/C=C/C1CCCC1)[C@]12CNC[C@H]1CCN2: 0.8
- O=C([C@H]1CCS[C@H]1Cl)N(/C=C/C1CCCC1)[C@@]12CNC[C@H]1CCN2: 14.9
- O=C([C@H]1CCS[C@H]1Cl)N(/C=C\C1CCCC1)[C@]12CNC[C@@H]1CCN2: 17.3

## C10H16O3 (±0.2 kcal/mol)

- COC[C@H]1COC(=O)[C@@H]1C1CCC1: 0.0
- COC[C@H]1COC(=O)[C@H]1C1CCC1: 0.7

## C4H5NO3 (±0.18 kcal/mol)

- CC(=O)/C=C/[N+](=O)[O-]: 0.0
- CC(=O)/C=C\[N+](=O)[O-]: 3.3

## C8H13NO (±0.2 kcal/mol)

- NC[C@H](C=O)/C=C\C1CC1: 0.0
- NC[C@H](C=O)/C=C/C1CC1: 0.1

## C7H10BrNO (±0.2 kcal/mol)

- C=C[C@H](Br)N/C=C\C(C)=O: 0.0
- C=C[C@H](Br)N/C=C/C(C)=O: 4.8